# Computed reaction enthalpies from bond strengths (isolated molecules, 298.15 K, bond dissociation enthalpies in kcal/mol, ±0.7 kcal/mol)

OC(=Cc1ccncc1)Cc1ccc(Cl)cc1 + N (ammonia) -> NCc1ccc(Cl)cc1 + OC=Cc1ccncc1
Broken: C-C in OC(=Cc1ccncc1)Cc1ccc(Cl)cc1 89.8, N-H in N (ammonia) 107.2
Formed: C-N in NCc1ccc(Cl)cc1 73.0, C-H in OC=Cc1ccncc1 108.9
ΔH = 197.0 - 181.9 = 15.1 kcal/mol